Isomers (computed, isolated molecules, 298.15 K, ±0.01 eV)

C7H9N3O2:

isomer,relative enthalpy (eV)
CN(C)[C@@H]1C(=O)NC(=O)[C@@H]1C#N,0.024
CN(C)[C@@H]1C(=O)NC(=O)[C@H]1C#N,0.000

C7H13FO2S:

isomer,relative enthalpy (eV)
CS(=O)(=O)[C@H]1CC[C@H](F)CC1,0.019
CS(=O)(=O)[C@H]1CC[C@@H](F)CC1,0.000

C18H18N2OS:

isomer,relative enthalpy (eV)
CO[C@@H](C)c1ccc2ccc(C)c(/N=C\c3cscn3)c2c1,0.013
CO[C@@H](C)c1ccc2ccc(C)c(/N=C/c3cscn3)c2c1,0.000